Calculated conformers of CCN1C[C@H](C(C)(C)C)CC1=O (gas phase, atoms numbered as in the SMILES, hydrogens last, ±0.1 kcal/mol)

conformer: shape | ΔE (kcal/mol)
- 1: C1-C2-N3-C4 76°; C4-C5-C6-C7 -63° | 0.00
- 2: C1-C2-N3-C4 -77°; C4-C5-C6-C7 175° | 0.14
- 3: C1-C2-N3-C4 79°; C4-C5-C6-C7 63° | 0.42